# Heats of reaction (computed, isolated molecules, 298.15 K, machine-learned potential, ±0.6 kcal/mol)

reaction                                                        type                                                 heat of reaction (kcal/mol)  Gibbs energy of reaction (kcal/mol)
O=Cc1cnccc1O + O[N+](=O)[O-] -> O=Cc1cnc([N+](=O)[O-])cc1O + O  nitration of the aromatic ring with nitric acid      -26.5                        -25.2
CSCOCS(C)(=O)=O + OO -> CS(=O)COCS(C)(=O)=O + O                 oxidation of the sulfur atom with hydrogen peroxide  -49.0                        -47.2
O=C1CC(O)CN1Cl + ClCl -> O=C1C(Cl)C(O)CN1Cl + Cl                chlorination of a saturated carbon                   -26.6                        -25.9
N#CCC(=O)C(O)C1CO1 + O -> N#CCC(O)(O)C(O)C1CO1                  hydration of the carbonyl group                      -10.5                        1.3